**Proton affinities of COC(=O)C(C)Br, computed (gas phase, 298.15 K, ±0.4 kcal/mol)**

| ion formed | atom | proton affinity (kcal/mol) |
| --- | --- | --- |
| COC(=[OH+])C(C)Br | O | 196.4 |
| C[OH+]C(=O)C(C)Br | O | 177.5 |